Calculated enthalpies of isomers (gas phase, 298.15 K, machine-learned potential, ±0.3 kcal/mol):

**C15H18O**

isomer,ΔH relative to the lowest isomer listed (kcal/mol)
C=C[C@@H](O/C=C/C(=C)C)c1ccc(C)cc1,0.0
C=C[C@@H](O/C=C\C(=C)C)c1ccc(C)cc1,1.7

**C11H14N6OS**

isomer,ΔH relative to the lowest isomer listed (kcal/mol)
CN(c1cnn[nH]1)[C@@H]1CS[C@@H]1[C@H](O)c1cccnn1,3.6
CN(c1cnn[nH]1)[C@@H]1CS[C@H]1[C@H](O)c1cccnn1,2.1
CN(c1cnn[nH]1)[C@@H]1CS[C@@H]1[C@@H](O)c1cccnn1,4.3
CN(c1cnn[nH]1)[C@@H]1CS[C@H]1[C@@H](O)c1cccnn1,0.0

**C10H16F3NO2S**

isomer,ΔH relative to the lowest isomer listed (kcal/mol)
OCC[C@@H]1C[C@@H]2[C@H](CN[C@H]2OC(F)(F)F)[C@H]1S,6.9
OCC[C@@H]1C[C@@H]2[C@H](CN[C@@H]2OC(F)(F)F)[C@H]1S,5.1
OCC[C@@H]1C[C@@H]2[C@H](CN[C@H]2OC(F)(F)F)[C@@H]1S,9.6
OCC[C@@H]1C[C@@H]2[C@@H](CN[C@H]2OC(F)(F)F)[C@H]1S,0.0